Computed positions (Å) and forces (eV/Å, ±0.009), a distorted molecule. Atoms in the order of the SMILES, hydrogens last

C=C[C@H](N)C(=O)NCCN

Energy above the relaxed shape: 4.319 eV

| atom | x (Å) | y (Å) | z (Å) | Fx (eV/Å) | Fy (eV/Å) | Fz (eV/Å) |
| --- | --- | --- | --- | --- | --- | --- |
| C1 | 2.389 | 0.470 | -2.475 | 1.117 | -3.400 | -3.555 |
| C2 | 2.035 | 0.874 | -1.292 | 1.283 | -5.790 | 0.116 |
| C3 | 1.950 | -0.135 | -0.190 | -2.084 | 9.341 | 5.646 |
| N4 | 1.595 | -1.390 | -0.260 | 1.613 | -6.077 | -2.339 |
| C5 | 0.520 | 0.624 | 0.733 | 1.650 | -5.078 | -1.858 |
| O6 | 0.407 | 1.800 | 0.757 | -0.893 | 1.852 | 0.770 |
| N7 | -0.341 | -0.408 | 1.166 | 1.246 | 1.532 | -0.005 |
| C8 | -1.541 | 0.171 | 1.901 | 1.592 | -5.861 | 0.801 |
| C9 | -2.588 | 0.445 | 0.969 | -3.347 | -1.364 | 0.514 |
| N10 | -3.048 | -0.762 | 0.340 | 2.231 | -2.260 | -5.042 |
| H11 | 2.530 | -0.642 | -2.832 | -0.426 | 1.726 | 1.519 |
| H12 | 2.699 | 1.000 | -3.351 | -0.428 | 1.232 | -0.025 |
| H13 | 1.985 | 1.818 | -1.068 | -0.405 | 5.008 | 1.467 |
| H14 | 2.641 | 0.113 | 0.719 | -0.565 | -0.586 | -2.001 |
| H15 | 1.267 | -1.542 | -1.208 | -0.751 | -0.317 | -0.089 |
| H16 | 2.516 | -1.851 | -0.346 | -0.693 | -0.844 | 0.386 |
| H17 | 0.031 | -1.431 | 1.088 | -1.084 | 2.889 | 0.291 |
| H18 | -1.866 | -0.711 | 2.618 | 0.471 | 2.083 | -1.122 |
| H19 | -1.228 | 1.018 | 2.381 | 0.837 | 1.924 | 1.510 |
| H20 | -2.403 | 1.225 | 0.327 | 0.648 | 1.937 | -1.432 |
| H21 | -3.492 | 0.623 | 1.540 | -0.079 | 1.142 | 0.512 |
| H22 | -3.925 | -0.580 | -0.215 | 1.402 | -0.171 | 0.654 |
| H23 | -2.202 | -1.064 | -0.542 | -3.336 | 1.083 | 3.283 |